Relaxed molecules, calculated positions (nm). Atoms in the order of the SMILES, hydrogens last

CS(=O)(=O)C(=C=O)Cc1ccc(Cl)cc1

C1: at (0.2287, -0.0189, -0.0247)
S2: at (0.2033, 0.0755, 0.1223)
O3: at (0.3142, 0.1651, 0.1358)
O4: at (0.1684, -0.0160, 0.2270)
C5: at (0.0613, 0.1721, 0.0912)
C6: at (0.0862, 0.2977, 0.0583)
O7: at (0.1060, 0.4075, 0.0291)
C8: at (-0.0778, 0.1173, 0.1148)
C9: at (-0.1112, 0.0033, 0.0220)
C10: at (-0.1089, -0.1281, 0.0678)
C11: at (-0.1344, -0.2342, -0.0186)
C12: at (-0.1622, -0.2077, -0.1519)
Cl13: at (-0.1933, -0.3390, -0.2603)
C14: at (-0.1654, -0.0773, -0.1999)
C15: at (-0.1397, 0.0273, -0.1125)
H16: at (0.2504, 0.0492, -0.1064)
H17: at (0.1401, -0.0786, -0.0449)
H18: at (0.3143, -0.0829, -0.0042)
H19: at (-0.0838, 0.0835, 0.2182)
H20: at (-0.1497, 0.1982, 0.1022)
H21: at (-0.0848, -0.1480, 0.1713)
H22: at (-0.1322, -0.3363, 0.0168)
H23: at (-0.1878, -0.0588, -0.3039)
H24: at (-0.1413, 0.1291, -0.1497)

Double bonds: S2=O3, S2=O4, C5=C6, C6=O7
Aromatic bonds: C9:C10, C9:C15, C10:C11, C11:C12, C12:C14, C14:C15

N/N=C\C=C/OC(F)(F)F

N1: at (-0.3041, -0.1303, -0.0047)
N2: at (-0.1856, -0.1925, -0.0389)
C3: at (-0.0767, -0.1271, -0.0194)
C4: at (-0.0661, 0.0059, 0.0388)
C5: at (0.0461, 0.0781, 0.0388)
O6: at (0.1588, 0.0304, -0.0254)
C7: at (0.2696, 0.1064, -0.0133)
F8: at (0.2521, 0.2286, -0.0636)
F9: at (0.3668, 0.0470, -0.0789)
F10: at (0.3062, 0.1216, 0.1140)
H11: at (-0.3073, -0.0321, -0.0292)
H12: at (-0.3796, -0.1797, -0.0490)
H13: at (0.0141, -0.1789, -0.0467)
H14: at (-0.1504, 0.0483, 0.0910)
H15: at (0.0561, 0.1744, 0.0864)

Double bonds: N2=C3, C4=C5